Computed deprotonation enthalpies (isolated molecules, 298.15 K, ±0.6 kcal/mol)

COCCc1cccc(C(N)=O)c1:

ion formed	atom	deprotonation enthalpy (kcal/mol)
COCCc1cccc(C([NH-])=O)c1	N	353.5

COCc1cccc(CC(C)=O)c1:

ion formed	atom	deprotonation enthalpy (kcal/mol)
COCc1cccc([CH-]C(C)=O)c1	C	347.3
[CH2-]C(=O)Cc1cccc(COC)c1	C	361.4